**Calculated electron affinities of radicals (isolated molecules, 298.15 K, ±0.02 eV)**

radical: anion, electron affinity (eV)
- COP(C)(=O)O[CH]S(C)(=O)=O: COP(C)(=O)O[CH-]S(C)(=O)=O, 2.378
- [CH2]S(=O)(=O)COP(C)(=O)OC: [CH2-]S(=O)(=O)COP(C)(=O)OC, 2.623
- COP(C)(=O)O[CH]S(C)=O: COP(C)(=O)O[CH-]S(C)=O, 1.944
- [CH2]S(=O)COP(C)(=O)OC: [CH2-]S(=O)COP(C)(=O)OC, 2.138